One bond to hydrogen stretched or pressed: calculated positions (Å) and forces (eV/Å, ±0.009); atoms in the order of the SMILES, hydrogens last

molecule	bond	relaxed length (Å)	length (Å)	force on H, away from its neighbour (eV/Å)	energy above the relaxed shape (eV)
C=C/C=C(/C(=O)Br)c1ccc(C#N)cc1	C10–H21	1.079	1.403	-4.829	1.051
C/C(=C\c1ccc([N+](=O)[O-])cc1)c1ccccc1	C1–H21	1.089	0.959	6.343	0.362

# C=C/C=C(/C(=O)Br)c1ccc(C#N)cc1

atom	x (Å)	y (Å)	z (Å)	Fx (eV/Å)	Fy (eV/Å)	Fz (eV/Å)
C1	2.468	-1.571	-2.414	-0.013	0.018	0.022
C2	1.537	-1.042	-1.608	0.000	-0.019	-0.042
C3	0.125	-1.132	-1.914	0.000	0.021	0.041
C4	-0.854	-0.619	-1.142	0.006	-0.004	-0.046
C5	-2.289	-0.734	-1.478	0.072	-0.039	-0.032
O6	-3.178	-0.307	-0.818	-0.071	0.038	0.044
Br7	-2.727	-1.674	-3.149	0.003	0.001	-0.003
C8	-0.579	0.109	0.126	0.015	0.007	0.076
C9	-0.383	1.490	0.113	0.045	0.337	-0.083
C10	-0.116	2.174	1.290	0.581	4.159	-0.090
C11	-0.050	1.473	2.495	0.073	0.322	0.123
C12	0.228	2.173	3.715	0.002	-0.009	-0.015
N13	0.459	2.738	4.700	-0.001	0.001	0.011
C14	-0.251	0.092	2.517	-0.021	-0.022	-0.086
C15	-0.515	-0.582	1.334	-0.006	-0.049	0.039
H16	2.192	-2.086	-3.325	-0.005	-0.004	-0.003
H17	3.519	-1.499	-2.179	0.004	-0.005	-0.007
H18	1.831	-0.529	-0.702	0.005	0.013	0.024
H19	-0.150	-1.649	-2.824	-0.005	-0.010	-0.016
H20	-0.437	2.029	-0.823	-0.004	-0.022	0.004
H21	0.085	3.563	1.281	-0.688	-4.779	0.056
H22	-0.199	-0.442	3.456	0.003	0.030	-0.012
H23	-0.673	-1.652	1.348	0.003	0.017	-0.005

# C/C(=C\c1ccc([N+](=O)[O-])cc1)c1ccccc1

atom	x (Å)	y (Å)	z (Å)	Fx (eV/Å)	Fy (eV/Å)	Fz (eV/Å)
C1	0.625	1.468	1.193	-1.733	-0.013	-5.763
C2	0.809	0.091	0.615	-0.036	-0.008	-0.099
C3	-0.038	-0.475	-0.264	-0.006	-0.005	-0.020
C4	-1.257	0.105	-0.844	0.003	-0.015	0.001
C5	-1.359	1.449	-1.224	-0.004	0.000	-0.012
C6	-2.527	1.948	-1.783	-0.008	0.003	0.001
C7	-3.597	1.087	-1.966	-0.003	0.036	-0.012
N8	-4.835	1.610	-2.554	0.043	0.011	0.011
O9	-4.873	2.800	-2.831	-0.010	-0.021	0.000
O10	-5.753	0.823	-2.731	-0.022	0.000	-0.005
C11	-3.529	-0.255	-1.628	-0.011	-0.023	0.000
C12	-2.353	-0.737	-1.076	-0.001	-0.013	0.012
C13	1.996	-0.665	1.080	-0.030	-0.012	0.014
C14	3.178	0.010	1.397	0.013	0.013	0.013
C15	4.311	-0.684	1.808	-0.005	-0.023	-0.005
C16	4.277	-2.068	1.927	0.006	0.000	0.005
C17	3.100	-2.752	1.637	0.010	0.025	0.001
C18	1.972	-2.058	1.220	0.016	0.011	0.002
H19	1.227	2.210	0.666	-0.041	-0.002	-0.107
H20	-0.413	1.785	1.142	-0.019	-0.003	-0.097
H21	0.902	1.477	2.111	1.843	0.033	6.069
H22	0.173	-1.487	-0.587	0.001	-0.009	-0.003
H23	-0.509	2.104	-1.113	0.003	0.008	0.005
H24	-2.614	2.980	-2.084	0.002	-0.011	0.001
H25	-4.381	-0.894	-1.799	0.009	0.005	0.003
H26	-2.281	-1.783	-0.808	0.004	0.014	-0.006
H27	3.222	1.087	1.309	0.002	0.000	-0.006
H28	5.218	-0.143	2.036	0.002	0.005	0.000
H29	5.155	-2.609	2.253	-0.017	0.011	-0.007
H30	3.056	-3.825	1.747	0.000	-0.018	0.001
H31	1.056	-2.598	1.028	-0.006	-0.002	0.001